Effects of one substituent, calculated (isolated molecules, 298.15 K, from a machine-learned potential, ±2 kJ/mol)

Addition of hydrogen cyanide to the carbonyl group with C#N

| substituent | molecule | product | reaction enthalpy (kJ/mol) |
| --- | --- | --- | --- |
| fluoro | CC(=O)Nc1cccc(C(=O)CF)c1 | CC(=O)Nc1cccc(C(O)(C#N)CF)c1 | -47 |
| ethyl | CCCC(=O)c1cccc(NC(C)=O)c1 | CCCC(O)(C#N)c1cccc(NC(C)=O)c1 | -33 |
| methyl | CCC(=O)c1cccc(NC(C)=O)c1 | CCC(O)(C#N)c1cccc(NC(C)=O)c1 | -34 |
| dimethylamino | CC(=O)Nc1cccc(C(=O)CN(C)C)c1 | CC(=O)Nc1cccc(C(O)(C#N)CN(C)C)c1 | -48 |
| cyclopropyl | CC(=O)Nc1cccc(C(=O)CC2CC2)c1 | CC(=O)Nc1cccc(C(O)(C#N)CC2CC2)c1 | -38 |

Bond dissociation enthalpy

| substituent | molecule | product | bond dissociation enthalpy (kJ/mol) |
| --- | --- | --- | --- |
| trimethylsilyl | C[Si](C)(C)C1CCC1 (trimethylsilylcyclobutane) | C[Si](C)(C)[C]1CCC1 + [H] | 398 |
| aminomethyl | NCC1CCC1 (aminomethylcyclobutane) | NC[C]1CCC1 + [H] | 414 |
| methoxy | COC1CCC1 (methoxycyclobutane) | CO[C]1CCC1 + [H] | 401 |
| allyl | C=CCC1CCC1 (allylcyclobutane) | C=CC[C]1CCC1 + [H] | 413 |
| 4-methoxyphenyl | COc1ccc(C2CCC2)cc1 ((4-methoxyphenyl)cyclobutane) | COc1ccc([C]2CCC2)cc1 + [H] | 360 |

| substituent | molecule | product | bond dissociation enthalpy (kJ/mol) |
| --- | --- | --- | --- |
| 4-fluorophenyl | O=C(O)N(CO)c1ccc(F)cc1 | O=[C]O + OC[N]c1ccc(F)cc1 | 365 |
| methoxymethyl | COCN(CO)C(=O)O | COC[N]CO + O=[C]O | 419 |
| H | O=C(O)NCO | O=[C]O + [NH]CO | 430 |
| 2-oxopropyl | CC(=O)CN(CO)C(=O)O | CC(=O)C[N]CO + O=[C]O | 412 |
| nitro | O=C(O)N(CO)[N+](=O)[O-] | O=[C]O + O=[N+]([O-])[N]CO | 384 |